## Bond strengths (calculated, isolated molecules, 298.15 K, from a machine-learned potential, ±2 kJ/mol)

### O=C1C=CC(=O)C(C2CCC2)=C1

bond	radicals formed	bond dissociation enthalpy (kJ/mol)
C-C	O=C1[C]=CC(=O)C=C1 + [CH]1CCC1	446.6
C-H	O=C1[C]=CC(=O)C(C2CCC2)=C1 + hydrogen atom ([H])	472.7
C-H	O=C1C=[C]C(=O)C(C2CCC2)=C1 + hydrogen atom ([H])	471.9
C-H	O=C1C=CC(=O)C([C]2CCC2)=C1 + hydrogen atom ([H])	339.9
C-H	O=C1C=CC(=O)C(C2[CH]CC2)=C1 + hydrogen atom ([H])	420.2
C-H	O=C1C=CC(=O)C(C2C[CH]C2)=C1 + hydrogen atom ([H])	421.4
C-H	O=C1[C]=C(C2CCC2)C(=O)C=C1 + hydrogen atom ([H])	472.0

### O=C1C=CC(=O)C(CC(=O)O)=C1

bond	radicals formed	bond dissociation enthalpy (kJ/mol)
C-C	O=C1[C]=CC(=O)C=C1 + [CH2]C(=O)O	420.8
C-C	[CH2]C1=CC(=O)C=CC1=O + O=[C]O	320.4
C-O	O=[C]CC1=CC(=O)C=CC1=O + hydroxyl radical ([OH])	458.5
C-H	O=C1[C]=CC(=O)C(CC(=O)O)=C1 + hydrogen atom ([H])	473.7
C-H	O=C1C=[C]C(=O)C(CC(=O)O)=C1 + hydrogen atom ([H])	473.6
C-H	O=C(O)[CH]C1=CC(=O)C=CC1=O + hydrogen atom ([H])	372.0
O-H	[O]C(=O)CC1=CC(=O)C=CC1=O + hydrogen atom ([H])	463.1
C-H	O=C1[C]=C(CC(=O)O)C(=O)C=C1 + hydrogen atom ([H])	473.1

### O=C1C=CC(=O)C(CF)=C1

bond	radicals formed	bond dissociation enthalpy (kJ/mol)
C-C	O=C1[C]=CC(=O)C=C1 + [CH2]F	441.1
C-F	[CH2]C1=CC(=O)C=CC1=O + fluorine atom ([F])	399.8
C-H	O=C1[C]=CC(=O)C(CF)=C1 + hydrogen atom ([H])	474.0
C-H	O=C1C=[C]C(=O)C(CF)=C1 + hydrogen atom ([H])	473.3
C-H	O=C1C=CC(=O)C([CH]F)=C1 + hydrogen atom ([H])	347.9
C-H	O=C1[C]=C(CF)C(=O)C=C1 + hydrogen atom ([H])	480.4

### O=C1C=CC(=O)C(CO)=C1

bond	radicals formed	bond dissociation enthalpy (kJ/mol)
C-C	O=C1[C]=CC(=O)C=C1 + [CH2]O	426.7
C-O	[CH2]C1=CC(=O)C=CC1=O + hydroxyl radical ([OH])	329.1
C-H	O=C1[C]=CC(=O)C(CO)=C1 + hydrogen atom ([H])	474.0
C-H	O=C1C=[C]C(=O)C(CO)=C1 + hydrogen atom ([H])	473.1
C-H	O=C1C=CC(=O)C([CH]O)=C1 + hydrogen atom ([H])	286.5
O-H	[O]CC1=CC(=O)C=CC1=O + hydrogen atom ([H])	444.5
C-H	O=C1[C]=C(CO)C(=O)C=C1 + hydrogen atom ([H])	473.7

### O=C1C=CC(=O)C(OC(F)(F)F)=C1

bond	radicals formed	bond dissociation enthalpy (kJ/mol)
C-O	O=C1[C]=CC(=O)C=C1 + [O]C(F)(F)F	452.9
C-O	[O]C1=CC(=O)C=CC1=O + F[C](F)F	342.6
C-F	O=C1C=CC(=O)C(O[C](F)F)=C1 + fluorine atom ([F])	531.3
C-H	O=C1[C]=CC(=O)C(OC(F)(F)F)=C1 + hydrogen atom ([H])	476.1
C-H	O=C1C=[C]C(=O)C(OC(F)(F)F)=C1 + hydrogen atom ([H])	476.3
C-H	O=C1[C]=C(OC(F)(F)F)C(=O)C=C1 + hydrogen atom ([H])	480.7

### O=C1C=CC(=O)C(c2ccc(F)cc2)=C1

bond	radicals formed	bond dissociation enthalpy (kJ/mol)
C-C	O=C1[C]=CC(=O)C=C1 + Fc1cc[c]cc1	496.3
C-F	O=C1C=CC(=O)C(c2cc[c]cc2)=C1 + fluorine atom ([F])	530.0
C-H	O=C1[C]=CC(=O)C(c2ccc(F)cc2)=C1 + hydrogen atom ([H])	473.5
C-H	O=C1C=[C]C(=O)C(c2ccc(F)cc2)=C1 + hydrogen atom ([H])	473.1
C-H	O=C1C=CC(=O)C(c2[c]cc(F)cc2)=C1 + hydrogen atom ([H])	473.3
C-H	O=C1C=CC(=O)C(c2c[c]c(F)cc2)=C1 + hydrogen atom ([H])	483.0
C-H	O=C1[C]=C(c2ccc(F)cc2)C(=O)C=C1 + hydrogen atom ([H])	472.5